Calculated heats of reaction (gas phase, 298.15 K, ±0.6 kcal/mol)

reaction	ΔH (kcal/mol)	Gibbs energy of reaction (kcal/mol)
CP(C)NC(=O)O + O=CO -> CP(C)N(C=O)C(=O)O + O	1.7	3.7
CNC(=O)N(C=O)P(C)C + O -> CP(C)N(C=O)C(=O)O + CN	8.3	7.8
CP(CCl)N(C=O)C(=O)O + Cl -> CP(C)N(C=O)C(=O)O + ClCl	25.0	24.4
CP(C)NC=O + O=C(O)O -> CP(C)N(C=O)C(=O)O + O	-1.3	0.3